# Electron affinities of radicals, computed (gas phase, 298.15 K, from a machine-learned potential, ±2 kJ/mol)

| radical | anion | electron affinity (kJ/mol) |
| --- | --- | --- |
| [O]Oc1ccc(Cc2ccccc2)cc1 | [O-]Oc1ccc(Cc2ccccc2)cc1 | 196 |
| [O]Oc1ccc(F)cc1 | [O-]Oc1ccc(F)cc1 | 202 |
| [O]Cc1ccc(C2CCC2)cc1 | [O-]Cc1ccc(C2CCC2)cc1 | 206 |
| [O]Cc1ccc(F)cc1 | [O-]Cc1ccc(F)cc1 | 221 |
| [O]Cc1ccc(-c2ccc(Cl)cc2)cc1 | [O-]Cc1ccc(-c2ccc(Cl)cc2)cc1 | 226 |
| [O]Cc1ccc(Cl)cc1 | [O-]Cc1ccc(Cl)cc1 | 227 |